## Calculated isomers of C9H18O (isolated molecules, 298.15 K, from a machine-learned potential, ±0.02 eV)

isomer: ΔH relative to the lowest isomer listed (eV)
CC(=O)C[C@H](C)CC(C)C: 0.000
C[C@H]1CCC[C@@H](CCO)C1: 0.025
CCCOC1CCCCC1: 0.327
CCOCCC1CCCC1: 0.633
CC(C)(C)[C@H]1CC[C@@H]1CO: 0.926
CC(C)C[C@H](CO)C1CC1: 1.164